**Conformers (calculated, isolated molecules, atoms numbered as in the SMILES, hydrogens last, machine-learned potential, ±0.4 kJ/mol)**

COC(C=O)(CB(O)O)OC:

{"conformer": "1", "shape": "C1-O2-C3-C4 -67°; O2-C3-C4-O5 159°; O2-C3-C6-B7 -169°; C3-C6-B7-O8 -17°; C6-B7-O8-H18 -2°; hydrogen bond O8-H···O5 2.00 Å", "delta_e_kj_per_mol": 0.00}
{"conformer": "2", "shape": "C1-O2-C3-C4 179°; O2-C3-C4-O5 -130°; O2-C3-C6-B7 49°; C3-C6-B7-O8 71°; C6-B7-O8-H18 -3°; hydrogen bond O8-H···O5 2.00 Å", "delta_e_kj_per_mol": 1.92}
{"conformer": "3", "shape": "C1-O2-C3-C4 180°; O2-C3-C4-O5 -132°; O2-C3-C6-B7 50°; C3-C6-B7-O8 66°; C6-B7-O8-H18 0°; hydrogen bond O8-H···O5 1.99 Å", "delta_e_kj_per_mol": 18.07}
{"conformer": "4", "shape": "C1-O2-C3-C4 65°; O2-C3-C4-O5 -105°; O2-C3-C6-B7 178°; C3-C6-B7-O8 57°; C6-B7-O8-H18 -178°", "delta_e_kj_per_mol": 21.54}

CC(=O)[C@@H]1CCCC[C@H](S(=O)(=O)Nc2ccccc2)C1:

{"conformer": "1", "shape": "C1-C2-C4-C5 -147°; C8-C9-S10-O11 173°; C9-S10-N13-C14 52°; S10-N13-C14-C15 -132°", "delta_e_kj_per_mol": 0.00}
{"conformer": "2", "shape": "C1-C2-C4-C5 64°; C8-C9-S10-O11 178°; C9-S10-N13-C14 52°; S10-N13-C14-C15 -133°", "delta_e_kj_per_mol": 3.87}
{"conformer": "3", "shape": "C1-C2-C4-C5 88°; C8-C9-S10-O11 171°; C9-S10-N13-C14 52°; S10-N13-C14-C15 -135°", "delta_e_kj_per_mol": 4.02}
{"conformer": "4", "shape": "C1-C2-C4-C5 -83°; C8-C9-S10-O11 -51°; C9-S10-N13-C14 52°; S10-N13-C14-C15 -130°", "delta_e_kj_per_mol": 5.36}
{"conformer": "5", "shape": "C1-C2-C4-C5 -87°; C8-C9-S10-O11 42°; C9-S10-N13-C14 -94°; S10-N13-C14-C15 121°", "delta_e_kj_per_mol": 11.72}